# Calculated reaction thermochemistry (gas phase, 298.15 K, ±2 kJ/mol)

reaction	reaction enthalpy (kJ/mol)	ΔG (kJ/mol)
Cc1c[nH]nn1 + ClCl -> Cc1nn[nH]c1Cl + Cl	-104	-103
Cc1c[nH]nn1 + ClCl -> ClCc1c[nH]nn1 + Cl	-108	-105
Cc1c[nH]nn1 + O[N+](=O)[O-] -> Cc1nn[nH]c1[N+](=O)[O-] + O	-103	-97